# Conformers of CN(C)C[C@@H]1CC[C@H](Cl)CS1 (calculated, isolated molecules, atoms numbered as in the SMILES, hydrogens last, machine-learned potential, ±0.1 kcal/mol)

conformer: shape | relative energy (kcal/mol)
- 1: C1-N2-C4-C5 170°; N2-C4-C5-C6 -50°; C4 on C5 axial; Cl9 on C8 equatorial | 0.00
- 2: C1-N2-C4-C5 -70°; N2-C4-C5-C6 -60°; C4 on C5 equatorial; Cl9 on C8 axial | 1.88
- 3: C1-N2-C4-C5 60°; N2-C4-C5-C6 176°; C4 on C5 axial; Cl9 on C8 equatorial | 2.21
- 4: C1-N2-C4-C5 108°; N2-C4-C5-C6 69°; C4 on C5 axial; Cl9 on C8 equatorial | 3.19
- 5: C1-N2-C4-C5 -50°; N2-C4-C5-C6 -58°; C4 on C5 axial; Cl9 on C8 equatorial | 3.55